Computed interaction energies (gas phase, molecules kept rigid in the shapes that they have in contact, zero with the same shapes far apart, machine-learned potential, ±0.4 kJ/mol)

**N[C@@H](O)C(=O)O and trimethylamine, CN(C)C, H···N**

| distance (Å) | interaction energy (kJ/mol) |
| --- | --- |
| 1.22 | -17 |
| 1.42 | -63 |
| 1.62 | -73 |
| 1.82 | -68 |
| 2.02 | -58 |
| 2.32 | -43 |
| 2.62 | -30 |
| 3.12 | -17 |
| 3.62 | -10 |
| 4.62 | -4 |
| 5.62 | -2 |
| 7.62 | 0 |

**acetamide, CC(N)=O and ethylene glycol, OCCO, O···H**

| distance (Å) | interaction energy (kJ/mol) |
| --- | --- |
| 1.41 | -17 |
| 1.61 | -43 |
| 1.81 | -48 |
| 2.01 | -45 |
| 2.21 | -39 |
| 2.51 | -29 |
| 2.81 | -21 |
| 3.31 | -12 |
| 3.81 | -7 |
| 4.81 | -3 |
| 5.81 | -2 |
| 7.81 | -1 |

**[SiH3]/C=C/CBr and acetone, CC(C)=O, Br···C**

| distance (Å) | interaction energy (kJ/mol) |
| --- | --- |
| 3.20 | -18 |
| 3.40 | -25 |
| 3.60 | -27 |
| 3.80 | -25 |
| 4.00 | -23 |
| 4.30 | -19 |
| 4.60 | -15 |
| 5.10 | -10 |
| 5.60 | -7 |
| 6.60 | -3 |
| 7.60 | -2 |
| 9.60 | -1 |

**NC[C@@H]1CCO1 and fluorobenzene, Fc1ccccc1, N···C**

| distance (Å) | interaction energy (kJ/mol) |
| --- | --- |
| 2.95 | -8 |
| 3.15 | -16 |
| 3.35 | -18 |
| 3.55 | -17 |
| 3.75 | -15 |
| 4.05 | -12 |
| 4.35 | -9 |
| 4.85 | -5 |
| 5.35 | -3 |
| 6.35 | -1 |
| 7.35 | -1 |
| 9.35 | 0 |

**water, O and acetaldehyde, CC=O, H···O**

| distance (Å) | interaction energy (kJ/mol) |
| --- | --- |
| 1.54 | -8 |
| 1.74 | -23 |
| 1.94 | -27 |
| 2.14 | -25 |
| 2.34 | -22 |
| 2.64 | -16 |
| 2.94 | -12 |
| 3.44 | -7 |
| 3.94 | -5 |
| 4.94 | -2 |
| 5.94 | -1 |
| 7.94 | -1 |

**acetamide, CC(N)=O and butane, CCCC, O···C**

| distance (Å) | interaction energy (kJ/mol) |
| --- | --- |
| 3.08 | -6 |
| 3.28 | -11 |
| 3.48 | -12 |
| 3.68 | -11 |
| 3.88 | -10 |
| 4.18 | -8 |
| 4.48 | -6 |
| 4.98 | -3 |
| 5.48 | -2 |
| 6.48 | -1 |
| 7.48 | 0 |
| 9.48 | 0 |